A distorted molecule, calculated positions (Å) and forces (eV/Å, ±0.009). Atoms in the order of the SMILES, hydrogens last

# COC(=O)[C@@H](c1ccccc1)c1ccc(N)cc1

Energy above the relaxed shape: 3.462 eV

atom	x (Å)	y (Å)	z (Å)	Fx (eV/Å)	Fy (eV/Å)	Fz (eV/Å)
C1	3.933	0.231	-1.632	1.475	-0.772	-0.149
O2	2.555	0.617	-1.617	0.189	0.814	0.713
C3	1.755	-0.208	-0.885	0.896	0.073	-1.927
O4	2.222	-1.253	-0.526	-0.851	-0.394	1.099
C5	0.295	0.317	-0.888	3.208	-0.222	3.595
C6	-0.555	-0.759	-1.263	-4.678	-2.687	-3.018
C7	-0.809	-1.970	-0.507	0.842	1.710	-0.783
C8	-1.726	-2.924	-0.916	-0.846	0.181	-1.142
C9	-2.485	-2.777	-2.143	3.362	1.039	3.537
C10	-2.202	-1.650	-2.853	-1.338	1.816	-3.006
C11	-1.357	-0.590	-2.545	1.821	-4.675	6.426
C12	0.056	0.876	0.587	-0.952	0.218	-6.395
C13	0.527	0.263	1.598	3.155	-3.733	7.114
C14	0.241	0.660	2.988	-1.618	2.338	-2.649
C15	-0.575	1.787	3.055	-0.067	-0.062	-0.298
N16	-0.871	2.355	4.319	-2.421	2.678	-2.186
C17	-1.059	2.422	1.769	-3.647	5.741	14.256
C18	-0.790	1.972	0.692	2.522	-3.719	-10.393
H19	4.053	-0.745	-2.162	-0.173	0.714	0.558
H20	4.509	0.980	-2.192	-0.665	-0.018	0.025
H21	4.469	0.154	-0.634	-1.303	0.024	-0.870
H22	0.301	1.056	-1.623	-0.214	1.524	-0.842
H23	-0.213	-2.144	0.391	-0.324	0.096	-0.222
H24	-1.864	-3.764	-0.249	-0.127	-0.186	-0.222
H25	-3.138	-3.512	-2.433	-1.499	-1.406	-0.792
H26	-2.763	-1.476	-3.794	0.241	-0.386	0.521
H27	-1.205	0.244	-3.072	0.261	2.889	-2.226
H28	1.221	-0.605	1.595	-0.637	0.645	-0.759
H29	0.580	0.284	3.925	0.585	-0.841	0.040
H30	-1.782	2.926	4.349	2.125	-1.346	-0.118
H31	-0.795	1.794	5.115	0.190	-1.101	0.926
H32	-1.703	3.354	1.945	0.914	-1.385	-0.408
H33	-1.104	2.391	-0.237	-0.426	0.433	-0.407

Bond to hydrogen, length, relaxed length, force on H away from its neighbour:
C1–H19 1.117 1.087 -0.907
C1–H20 1.098 1.084 -0.374
C1–H21 1.135 1.086 -1.381
C5–H22 1.042 1.088 1.673
C7–H23 1.092 1.080 -0.375
C8–H24 1.081 1.081 0.024
C9–H25 1.025 1.082 2.187
C10–H26 1.109 1.080 -0.624
C11–H27 0.998 1.083 3.629
C13–H28 1.111 1.081 -0.900
C14–H29 1.065 1.083 0.518
N16–H30 1.076 1.006 -2.518
N16–H31 0.977 1.006 1.402
C17–H32 1.146 1.082 -1.702
C18–H33 1.066 1.083 0.650